Computed bonds broken and formed (isolated molecules, 298.15 K, bond dissociation enthalpies in kcal/mol, machine-learned potential, ±0.6 kcal/mol)

CC(=O)Nc1cnc(Cl)cn1 + O (water) -> CO (methanol) + O=CNc1cnc(Cl)cn1; broken C-C in CC(=O)Nc1cnc(Cl)cn1 89.6, O-H in O (water) 118.6; formed C-O in CO (methanol) 91.8, C-H in O=CNc1cnc(Cl)cn1 95.1; ΔH 208.2 - 186.9 = 21.3 kcal/mol

CC(=O)Nc1cnc(N)cn1 + O (water) -> Nc1cnc(O)cn1 + CC(N)=O (acetamide); broken C-N in CC(=O)Nc1cnc(N)cn1 110.1, O-H in O (water) 118.6; formed C-O in Nc1cnc(O)cn1 113.2, N-H in CC(N)=O (acetamide) 111.6; ΔH 228.7 - 224.8 = 3.9 kcal/mol

CC(=O)Nc1cnc(OC(C)=O)cn1 + O (water) -> CC(=O)Nc1cnc(O)cn1 + CC(=O)O (acetic acid); broken C-O in CC(=O)Nc1cnc(OC(C)=O)cn1 98.3, O-H in O (water) 118.6; formed C-O in CC(=O)Nc1cnc(O)cn1 114.1, O-H in CC(=O)O (acetic acid) 109.3; ΔH 216.9 - 223.4 = -6.5 kcal/mol

CC(=O)Nc1cnc([N+](=O)[O-])cn1 + Cl (hydrogen chloride) -> CC(=O)Nc1ncc([N+](=O)[O-])nc1Cl + [H][H] (hydrogen); broken C-H in CC(=O)Nc1cnc([N+](=O)[O-])cn1 110.0, Cl-H in Cl (hydrogen chloride) 103.0; formed C-Cl in CC(=O)Nc1ncc([N+](=O)[O-])nc1Cl 91.0, H-H in [H][H] (hydrogen) 104.1; ΔH 213.0 - 195.1 = 17.9 kcal/mol

CC(=O)Oc1cnc(-c2ccccc2)cn1 + N (ammonia) -> CC(=O)Oc1cnc(N)cn1 + c1ccccc1 (benzene); broken C-C in CC(=O)Oc1cnc(-c2ccccc2)cn1 115.7, N-H in N (ammonia) 107.2; formed C-N in CC(=O)Oc1cnc(N)cn1 105.5, C-H in c1ccccc1 (benzene) 112.6; ΔH 222.9 - 218.1 = 4.8 kcal/mol

CC(=O)Oc1cnc(C#N)cn1 + C (methane) -> CC#N (acetonitrile) + CC(=O)Oc1cnccn1; broken C-C in CC(=O)Oc1cnc(C#N)cn1 126.1, C-H in C (methane) 104.7; formed C-C in CC#N (acetonitrile) 122.3, C-H in CC(=O)Oc1cnccn1 109.0; ΔH 230.8 - 231.3 = -0.5 kcal/mol